Enthalpies of isomers, computed (gas phase, 298.15 K)

**C14H13F3N2OS (±0.9 kcal/mol)**

isomer: relative enthalpy (kcal/mol)
C[C@@]1(/C=N/c2ccc(C(F)(F)F)c3sncc23)CCOC1: 10.4
O=C(c1cccc2ncsc12)[C@@H](C(F)F)N1CCC[C@H]1F: 0.0

**C11H19NOS (±0.2 kcal/mol)**

C1CC[C@@]23CCN[C@H]2CCO[C@@H]3SC1: 16.9
C1CC[C@@]23CCN[C@H]2CCO[C@H]3SC1: 5.3
C1CC[C@@]23CCN[C@@H]2CCO[C@@H]3SC1: 4.3
C1CC[C@@]23CCN[C@@H]2CCO[C@H]3SC1: 0.0

**C12H19N3O3S (±0.3 kcal/mol)**

O=S(=O)(N[C@@H]1NCN[C@H]2CCCC[C@@H]12)c1ccco1: 5.3
O=S(=O)(N[C@@H]1NCN[C@H]2CCCC[C@H]12)c1ccco1: 3.6
O=S(=O)(N[C@@H]1NCN[C@@H]2CCCC[C@H]12)c1ccco1: 0.5
O=S(=O)(N[C@@H]1NCN[C@@H]2CCCC[C@@H]12)c1ccco1: 0.0

**C8H11NO2 (±0.2 kcal/mol)**

C=CC/C=N\OC(=O)CC=C: 0.5
C=CC/C=N/OC(=O)CC=C: 0.0

**C18H21BrN2O2S (±0.3 kcal/mol)**

O=C(Nc1cccc2sccc12)N[C@@H]1CCCC[C@@H]1O[C@@H]1C[C@@H]1Br: 4.7
O=C(Nc1cccc2sccc12)N[C@@H]1CCCC[C@@H]1O[C@H]1C[C@H]1Br: 1.8
O=C(Nc1cccc2sccc12)N[C@@H]1CCCC[C@@H]1O[C@H]1C[C@@H]1Br: 0.2
O=C(Nc1cccc2sccc12)N[C@@H]1CCCC[C@@H]1O[C@@H]1C[C@H]1Br: 0.0

**C10H20NPS (±0.2 kcal/mol)**

CN(C)[C@@]12C[C@H]1[C@H](P(C)C)CCS2: 30.8
CN(C)[C@@]12C[C@@H]1[C@@H](P(C)C)CCS2: 0.5
CN(C)[C@@]12C[C@@H]1[C@H](P(C)C)CCS2: 0.0

**C5H8BrNO2S (±0.5 kcal/mol)**

CS(=O)(=O)[C@@H](Br)CCC#N: 22.7
CS(=O)(=O)C[C@@H](Br)CC#N: 21.5
CC(=O)NCC(=S)OCBr: 12.8
CC(=O)NCC(=O)SCBr: 0.0

**C7H15N3 (±0.2 kcal/mol)**

C1CC[C@@H]2NCN[C@H]2NC1: 4.7
C1CC[C@@H]2NCN[C@@H]2NC1: 0.0